Relaxed molecules, computed positions (Å). Atoms in no particular order

{"atoms": ["H", "H", "C", "H", "C", "C", "H", "H", "C", "H", "C", "H", "C", "H", "C", "H", "S", "H", "O", "H", "H", "H", "P"],
 "positions": [[-0.801, 4.528, -0.112], [1.652, -3.727, 1.072], [1.055, -4.054, 0.224], [-1.022, -0.351, -1.444], [-0.245, 3.592, -0.139], [-0.253, 0.829, 0.108], [0.433, 3.558, 0.715], [-1.208, 2.407, 2.314], [-2.032, 2.346, 1.601], [-2.639, 3.247, 1.687], [-0.279, -0.266, -0.658], [0.59, -5.008, 0.458], [0.669, -1.41, -0.509], [-2.657, 1.491, 1.851], [1.345, -1.748, -1.814], [0.338, 3.57, -1.058], [-0.295, -2.9, -0.079], [1.418, -1.226, 0.26], [2.51, -2.053, -1.905], [0.676, -1.752, -2.693], [0.49, 0.907, 0.901], [1.688, -4.166, -0.653], [-1.433, 2.188, -0.13]]}

Bonds of each atom but hydrogen, with their lengths:
C3: H2 1.087, H12 1.087, S17 1.802, H22 1.087
C5: H1 1.089, H7 1.091, H16 1.089, P23 1.839
C6: C11 1.337, H21 1.089, P23 1.815
C9: H8 1.091, H10 1.090, H14 1.088, P23 1.839
C11: H4 1.085, C6 1.337, C13 1.493
C13: C11 1.493, C15 1.508, S17 1.826, H18 1.089
C15: C13 1.508, O19 1.208, H20 1.105
S17: C3 1.802, C13 1.826
O19: C15 1.208
P23: C5 1.839, C6 1.815, C9 1.839

Double bonds: C6=C11, C15=O19

SMILES: CS[C@@H](C=O)/C=C/P(C)C

Atoms in the order of the SMILES: C3, S17, C13, C15, O19, C11, C6, P23, C9, C5


{"atoms": ["H", "C", "H", "H", "C", "H", "H", "O", "H", "H", "C", "H", "N", "H", "H", "C", "H", "C", "C", "H", "H"],
 "positions": [[0.114, -2.15, 0.678], [0.819, 0.553, 1.54], [1.122, 1.257, 2.313], [0.994, 3.066, 0.802], [-0.556, 0.41, -0.451], [-2.334, -0.802, -0.525], [1.155, -2.113, -1.509], [0.483, -0.209, -1.238], [-1.126, 1.063, -1.115], [0.077, 2.906, -0.7], [0.207, -1.592, -1.396], [-1.714, -0.582, 1.107], [-0.011, 1.254, 0.574], [-1.162, -2.892, -0.295], [0.253, -0.243, 2.019], [-1.424, -0.743, 0.072], [-0.393, -1.758, -2.298], [-0.572, -1.989, -0.153], [0.718, 2.378, 0.004], [1.627, 2.065, -0.52], [1.719, 0.122, 1.087]]}

Bonds of each atom but hydrogen, with their lengths:
C2: H3 1.089, N13 1.454, H15 1.088, H21 1.096
C5: O8 1.443, H9 1.092, N13 1.435, C16 1.535
O8: C5 1.443, C11 1.419
C11: H7 1.088, O8 1.419, H17 1.096, C18 1.520
N13: C2 1.454, C5 1.435, C19 1.456
C16: C5 1.535, H6 1.090, H12 1.087, C18 1.526
C18: H1 1.090, C11 1.520, H14 1.088, C16 1.526
C19: H4 1.089, H10 1.089, N13 1.456, H20 1.095

SMILES: CN(C)[C@@H]1CCCO1

Atoms in the order of the SMILES: C19, N13, C2, C5, C16, C18, C11, O8